Calculated proton affinities (gas phase, 298.15 K, from a machine-learned potential, ±0.5 kcal/mol)

O=C1NC(CCl)C1S:

| ion formed | atom | proton affinity (kcal/mol) |
| --- | --- | --- |
| [OH+]=C1NC(CCl)C1S | O | 203.0 |
| O=C1NC(CCl)C1[SH2+] | S | 184.9 |

O=C1NC(CO)C1F:

| ion formed | atom | proton affinity (kcal/mol) |
| --- | --- | --- |
| OCC1NC(=[OH+])C1F | O | 203.3 |
| O=C1NC(C[OH2+])C1F | O | 185.5 |

O=C1NC(O)C1C(F)F:

| ion formed | atom | proton affinity (kcal/mol) |
| --- | --- | --- |
| OC1NC(=[OH+])C1C(F)F | O | 200.3 |
| O=C1NC([OH2+])C1C(F)F | O | 180.3 |

O=C1NCC1B(O)O:

| ion formed | atom | proton affinity (kcal/mol) |
| --- | --- | --- |
| OB(O)C1CNC1=[OH+] | O | 209.3 |
| O=C1NCC1B(O)[OH2+] | O | 176.6 |